**Conformers (computed, isolated molecules, atoms numbered as in the SMILES, hydrogens last, from a machine-learned potential, ±0.1 kcal/mol)**

**C#CC/C(=C/C=C)C(=O)Cc1ccccc1**

conformer: shape | relative energy (kcal/mol)
1: C2-C3-C4-C5 121°; C4-C5-C6-C7 -179°; C3-C4-C8-O9 155°; C4-C8-C10-C11 -64°; C8-C10-C11-C12 -49° | 0.00
2: C2-C3-C4-C5 111°; C4-C5-C6-C7 -180°; C3-C4-C8-O9 144°; C4-C8-C10-C11 89°; C8-C10-C11-C12 54° | 1.68
3: C2-C3-C4-C5 -118°; C4-C5-C6-C7 -177°; C3-C4-C8-O9 33°; C4-C8-C10-C11 50°; C8-C10-C11-C12 -116° | 2.58
4: C2-C3-C4-C5 123°; C4-C5-C6-C7 177°; C3-C4-C8-O9 -68°; C4-C8-C10-C11 106°; C8-C10-C11-C12 56° | 2.78

**C#CC/C(=C/C=C)C(=O)N(C)C**

1: C2-C3-C4-C5 -119°; C4-C5-C6-C7 -178°; C3-C4-C8-O9 61°; C4-C8-N10-C11 12° | 0.00
2: C2-C3-C4-C5 5°; C4-C5-C6-C7 177°; C3-C4-C8-O9 -56°; C4-C8-N10-C11 178° | 0.12

**C#CC/C(=C\C=C)C(=O)N(C)C**

1: C2-C3-C4-C5 -109°; C4-C5-C6-C7 -179°; C3-C4-C8-O9 49°; C4-C8-N10-C11 -176° | 0.00
2: C2-C3-C4-C5 -104°; C4-C5-C6-C7 -180°; C3-C4-C8-O9 49°; C4-C8-N10-C11 24° | 0.00
3: C2-C3-C4-C5 64°; C4-C5-C6-C7 179°; C3-C4-C8-O9 36°; C4-C8-N10-C11 29° | 1.84
4: C2-C3-C4-C5 -100°; C4-C5-C6-C7 39°; C3-C4-C8-O9 48°; C4-C8-N10-C11 25° | 2.03